**Computed reaction thermochemistry (gas phase, 298.15 K, from a machine-learned potential, ±0.8 kcal/mol)**

reaction,type,ΔH (kcal/mol),ΔG (kcal/mol)
CC(=O)Oc1cccc2c([N+](=O)[O-])c[nH]c12 + O ⇌ CC(=O)Oc1cccc2cc[nH]c12 + O[N+](=O)[O-],reverse of the nitration of the aromatic ring with nitric acid,29.9,28.3
O=C(CCl)Oc1cccc2cc[nH]c12 + Cl ⇌ CC(=O)Oc1cccc2cc[nH]c12 + ClCl,reverse of the chlorination of a saturated carbon,22.5,21.6
CSc1cccc(C(Cl)C#N)c1 + Cl ⇌ CSc1cccc(CC#N)c1 + ClCl,reverse of the chlorination of a saturated carbon,23.1,22.4
CS(=O)c1cccc(CC#N)c1 + O ⇌ CSc1cccc(CC#N)c1 + OO,reverse of the oxidation of the sulfur atom with hydrogen peroxide,50.2,48.7